**Calculated conformers (gas phase, atoms numbered as in the SMILES, hydrogens last, machine-learned potential, ±0.4 kJ/mol)**

C/C=C/C=C/C=C\c1ccccc1:

conformer,shape,ΔE (kJ/mol)
1,C2-C3-C4-C5 180°; C4-C5-C6-C7 -177°; C6-C7-C8-C9 -142°,0.0
2,C2-C3-C4-C5 25°; C4-C5-C6-C7 -176°; C6-C7-C8-C9 -141°,12.9
3,C2-C3-C4-C5 179°; C4-C5-C6-C7 35°; C6-C7-C8-C9 -139°,16.7
4,C2-C3-C4-C5 33°; C4-C5-C6-C7 39°; C6-C7-C8-C9 41°,30.3
5,C2-C3-C4-C5 -31°; C4-C5-C6-C7 37°; C6-C7-C8-C9 -135°,32.1

C/C=C/C=C\C=C\c1ccccc1:

conformer,shape,ΔE (kJ/mol)
1,C2-C3-C4-C5 179°; C4-C5-C6-C7 -180°; C6-C7-C8-C9 -175°,0.0
2,C2-C3-C4-C5 40°; C4-C5-C6-C7 -175°; C6-C7-C8-C9 -4°,12.8
3,C2-C3-C4-C5 40°; C4-C5-C6-C7 -172°; C6-C7-C8-C9 14°,13.0
4,C2-C3-C4-C5 174°; C4-C5-C6-C7 -39°; C6-C7-C8-C9 167°,14.1

C=C(CO/C=C/S(C)(=O)=O)c1cccs1:

conformer,shape,ΔE (kJ/mol)
1,C1-C2-C3-O4 -118°; C2-C3-O4-C5 -174°; C3-O4-C5-C6 -1°; C5-C6-S7-C8 -109°; C1-C2-C11-C12 29°,0.0
2,C1-C2-C3-O4 109°; C2-C3-O4-C5 87°; C3-O4-C5-C6 -160°; C5-C6-S7-C8 -105°; C1-C2-C11-C12 143°,1.5
3,C1-C2-C3-O4 -132°; C2-C3-O4-C5 72°; C3-O4-C5-C6 1°; C5-C6-S7-C8 -110°; C1-C2-C11-C12 36°,1.7
4,C1-C2-C3-O4 118°; C2-C3-O4-C5 -68°; C3-O4-C5-C6 175°; C5-C6-S7-C8 110°; C1-C2-C11-C12 30°,1.7
5,C1-C2-C3-O4 121°; C2-C3-O4-C5 -66°; C3-O4-C5-C6 178°; C5-C6-S7-C8 110°; C1-C2-C11-C12 -26°,2.6

C=C(CO/C=C\S(C)(=O)=O)c1cccs1:

conformer,shape,ΔE (kJ/mol)
1,C1-C2-C3-O4 125°; C2-C3-O4-C5 -54°; C3-O4-C5-C6 171°; C5-C6-S7-C8 66°; C1-C2-C11-C12 -167°,0.0
2,C1-C2-C3-O4 119°; C2-C3-O4-C5 -66°; C3-O4-C5-C6 178°; C5-C6-S7-C8 61°; C1-C2-C11-C12 28°,9.6
3,C1-C2-C3-O4 -123°; C2-C3-O4-C5 -145°; C3-O4-C5-C6 171°; C5-C6-S7-C8 -60°; C1-C2-C11-C12 35°,10.2
4,C1-C2-C3-O4 -111°; C2-C3-O4-C5 -86°; C3-O4-C5-C6 152°; C5-C6-S7-C8 65°; C1-C2-C11-C12 59°,10.4

N=C(CN)C(N)=O:

conformer,shape,ΔE (kJ/mol)
1,N1-C2-C3-N4 -6°; C2-C3-N4-H11 152°; N1-C2-C5-N6 2°; C2-C5-N6-H13 -2°; hydrogen bond N1-H···N4 2.21 Å,0.0
2,N1-C2-C3-N4 0°; C2-C3-N4-H11 61°; N1-C2-C5-N6 0°; C2-C5-N6-H13 0°,6.2
3,N1-C2-C3-N4 125°; C2-C3-N4-H11 175°; N1-C2-C5-N6 -171°; C2-C5-N6-H13 174°; hydrogen bond N1-H···O7 2.22 Å; hydrogen bond N6-H···N4 2.04 Å,7.4
4,N1-C2-C3-N4 0°; C2-C3-N4-H11 59°; N1-C2-C5-N6 34°; C2-C5-N6-H13 174°,27.0
5,N1-C2-C3-N4 137°; C2-C3-N4-H11 -163°; N1-C2-C5-N6 -35°; C2-C5-N6-H13 -22°,28.3

CCO[C@@]1(Br)CCSCO1:

conformer,shape,ΔE (kJ/mol)
1,C1-C2-O3-C4 169°; C2-O3-C4-Br5 62°; O3 on C4 axial; Br5 on C4 equatorial,0.0
2,C1-C2-O3-C4 -172°; C2-O3-C4-Br5 72°,4.5
3,C1-C2-O3-C4 103°; C2-O3-C4-Br5 72°,8.7
4,C1-C2-O3-C4 -175°; C2-O3-C4-Br5 66°,14.2